One bond to hydrogen stretched or pressed: calculated positions (Å) and forces (eV/Å, ±0.009); atoms in the order of the SMILES, hydrogens last

molecule                              bond     relaxed length (Å)  length (Å)  force on H, away from its neighbour (eV/Å)  energy above the relaxed shape (eV)
CO/C(C[SiH3])=N\CC=O                  C4–H13   1.093               1.422       -4.362                                      0.972
NC(=O)C/C(O)=C/Br                     N1–H10   1.003               1.103       -3.443                                      0.192
C=C[C@@H](N/C=C/N)c1ccc(C(F)(F)F)cc1  C9–H27   1.083               1.408       -4.721                                      1.033
C#C/C(C)=C\SC                         C4–H9    1.090               1.003       3.696                                       0.148
CS/C=C\C=N\c1ccc(C(F)(F)F)cc1         C1–H17   1.087               0.957       6.395                                       0.364
C=CCS/C=C\c1ccc(C)cc1                 C13–H27  1.081               1.187       -2.804                                      0.168

CO/C(C[SiH3])=N\CC=O:

atom x y z Fx Fy Fz
C1 -0.035 -2.299 -0.855 0.026 -0.059 -0.012
O2 0.708 -1.220 -0.301 -0.003 0.025 -0.012
C3 0.029 -0.190 0.263 -0.023 -0.409 0.149
C4 -1.380 -0.385 0.720 -0.160 -2.637 2.260
Si5 -2.012 1.171 1.571 -0.021 -0.138 0.207
N6 0.598 0.929 0.451 -0.046 0.043 0.073
C7 1.925 1.091 -0.085 -0.019 -0.010 -0.030
C8 1.964 1.160 -1.594 -0.001 0.010 -0.033
O9 1.029 0.956 -2.324 0.011 0.002 0.019
H10 0.701 -2.990 -1.253 -0.002 0.023 0.000
H11 -0.674 -1.948 -1.664 -0.002 0.007 -0.006
H12 -0.633 -2.804 -0.100 -0.002 0.020 -0.006
H13 -1.469 -1.494 1.605 0.280 3.391 -2.730
H14 -2.025 -0.619 -0.130 -0.020 -0.286 0.167
H15 -3.401 0.876 1.994 0.004 0.009 -0.014
H16 -1.225 1.477 2.776 -0.003 0.011 -0.020
H17 -2.048 2.313 0.646 0.010 -0.011 -0.029
H18 2.359 2.019 0.292 -0.006 0.011 0.004
H19 2.608 0.282 0.199 -0.019 0.000 0.010
H20 2.957 1.421 -2.005 -0.002 -0.004 -0.001

NC(=O)C/C(O)=C/Br:

atom x y z Fx Fy Fz
N1 0.658 1.851 -0.646 1.018 3.081 0.346
C2 1.409 0.884 -0.067 0.037 0.152 0.012
O3 2.458 1.105 0.503 0.019 -0.027 0.012
C4 0.880 -0.542 -0.216 0.004 -0.013 0.003
C5 -0.582 -0.703 0.035 -0.033 -0.014 -0.010
O6 -1.359 -0.171 -0.946 -0.008 -0.008 0.017
C7 -1.067 -1.313 1.118 0.000 0.018 -0.016
Br8 -2.926 -1.474 1.375 0.008 -0.008 0.005
H9 -0.240 1.641 -1.040 -0.055 0.064 -0.027
H10 0.986 2.898 -0.530 -1.001 -3.278 -0.334
H11 1.450 -1.154 0.477 -0.011 0.022 -0.015
H12 1.099 -0.877 -1.232 0.002 0.004 0.006
H13 -2.286 -0.314 -0.711 0.024 0.006 0.001
H14 -0.449 -1.734 1.890 -0.003 0.001 0.002

C=C[C@@H](N/C=C/N)c1ccc(C(F)(F)F)cc1:

atom x y z Fx Fy Fz
C1 1.350 -0.349 3.605 0.017 0.007 -0.056
C2 1.602 -0.244 2.301 -0.013 -0.005 0.056
C3 0.757 0.559 1.353 0.039 0.024 0.022
N4 1.585 1.586 0.748 0.019 0.010 -0.012
C5 0.931 2.648 0.090 0.013 0.008 -0.006
C6 -0.369 2.712 -0.220 -0.043 -0.015 0.004
N7 -0.984 3.823 -0.837 0.019 -0.008 0.025
C8 0.161 -0.365 0.305 -0.132 0.115 0.388
C9 -1.011 -1.059 0.593 -1.812 0.530 3.494
C10 -1.559 -1.940 -0.329 -0.272 -0.019 0.333
C11 -0.926 -2.132 -1.551 0.130 0.061 -0.025
C12 -1.539 -3.036 -2.577 -0.072 -0.010 0.006
F13 -0.617 -3.614 -3.354 0.024 0.004 0.000
F14 -2.260 -4.014 -2.018 0.006 0.003 0.003
F15 -2.367 -2.366 -3.395 0.012 -0.002 0.006
C16 0.247 -1.446 -1.850 -0.003 0.004 -0.008
C17 0.788 -0.565 -0.922 -0.085 -0.078 -0.037
H18 1.979 -0.944 4.252 -0.006 0.001 -0.002
H19 0.505 0.156 4.054 -0.002 -0.001 0.005
H20 2.449 -0.756 1.857 0.006 -0.009 -0.003
H21 -0.075 1.002 1.920 -0.017 -0.013 -0.019
H22 2.265 1.930 1.409 -0.005 -0.012 0.001
H23 1.596 3.451 -0.202 0.005 0.005 0.002
H24 -1.054 1.917 0.040 0.011 0.010 -0.001
H25 -0.313 4.491 -1.185 0.003 0.007 -0.011
H26 -1.598 3.551 -1.589 -0.010 -0.003 -0.014
H27 -1.645 -0.866 1.835 2.147 -0.629 -4.157
H28 -2.469 -2.476 -0.101 0.027 0.005 -0.019
H29 0.734 -1.600 -2.802 0.000 -0.003 0.000
H30 1.691 -0.015 -1.145 -0.007 0.012 0.025

C#C/C(C)=C\SC:

atom x y z Fx Fy Fz
C1 0.974 -1.916 -2.207 0.012 -0.021 -0.015
C2 0.507 -0.955 -1.643 -0.013 0.044 0.020
C3 -0.044 0.184 -0.986 -0.029 -0.064 0.087
C4 -0.533 1.314 -1.845 -2.629 -1.202 1.928
C5 -0.113 0.224 0.359 0.009 -0.002 -0.035
S6 0.444 -1.055 1.401 0.000 -0.005 0.008
C7 0.026 -0.326 2.996 -0.003 -0.010 -0.013
H8 1.387 -2.763 -2.695 -0.002 -0.001 0.003
H9 0.212 1.675 -2.412 2.754 1.323 -2.079
H10 -0.928 2.122 -1.232 -0.044 -0.042 0.030
H11 -1.319 0.972 -2.519 -0.056 -0.023 0.049
H12 -0.532 1.094 0.850 -0.004 -0.006 0.004
H13 -1.044 -0.159 3.078 -0.007 0.001 -0.001
H14 0.330 -1.045 3.753 0.003 -0.007 0.011
H15 0.568 0.602 3.152 0.009 0.015 0.003

CS/C=C\C=N\c1ccc(C(F)(F)F)cc1:

atom x y z Fx Fy Fz
C1 -2.966 4.921 0.455 -3.243 -4.575 2.546
S2 -2.158 3.346 0.120 -0.003 -0.056 -0.007
C3 -0.618 3.646 0.879 -0.018 -0.007 -0.010
C4 0.370 2.741 1.018 -0.002 0.022 0.003
C5 0.270 1.371 0.568 0.021 0.009 0.004
N6 1.254 0.561 0.702 -0.014 -0.001 -0.010
C7 1.102 -0.741 0.195 0.021 -0.018 0.048
C8 0.542 -0.998 -1.057 -0.002 -0.018 -0.023
C9 0.441 -2.303 -1.525 0.014 -0.010 0.018
C10 0.898 -3.354 -0.742 -0.012 0.020 -0.019
C11 0.775 -4.771 -1.212 0.047 0.009 -0.013
F12 1.918 -5.451 -1.040 -0.016 0.006 -0.002
F13 -0.169 -5.440 -0.534 -0.028 -0.017 0.025
F14 0.457 -4.852 -2.507 0.000 0.001 -0.005
C15 1.470 -3.105 0.505 -0.003 0.031 -0.014
C16 1.586 -1.805 0.963 -0.022 0.006 -0.040
H17 -2.471 5.642 0.066 3.351 4.771 -2.628
H18 -3.087 5.073 1.524 -0.064 -0.078 0.033
H19 -3.946 4.869 -0.011 -0.041 -0.071 0.053
H20 -0.475 4.656 1.239 0.016 0.005 0.012
H21 1.300 3.037 1.482 0.000 -0.006 0.004
H22 -0.677 1.049 0.125 -0.007 -0.008 -0.006
H23 0.217 -0.174 -1.678 -0.004 0.004 -0.002
H24 0.021 -2.498 -2.500 -0.005 0.000 -0.002
H25 1.835 -3.926 1.103 0.009 -0.023 0.017
H26 2.044 -1.590 1.917 0.007 0.006 0.017

C=CCS/C=C\c1ccc(C)cc1:

atom x y z Fx Fy Fz
C1 -0.527 -4.471 -2.786 0.020 -0.005 0.031
C2 -1.429 -3.868 -2.012 -0.012 -0.008 -0.007
C3 -1.226 -3.617 -0.557 0.011 0.003 -0.022
S4 -1.203 -1.845 -0.146 -0.015 -0.046 0.006
C5 0.246 -1.380 -1.000 -0.001 0.016 0.005
C6 0.946 -0.240 -0.869 0.007 0.017 0.017
C7 0.699 0.907 0.004 -0.053 -0.089 -0.059
C8 1.764 1.771 0.284 -0.063 0.022 0.026
C9 1.598 2.873 1.112 0.038 0.013 0.006
C10 0.362 3.161 1.684 0.001 -0.035 -0.043
C11 0.174 4.348 2.584 -0.005 0.026 0.025
C12 -0.707 2.313 1.390 -0.093 -0.044 -0.011
C13 -0.548 1.208 0.565 -2.076 -1.437 -0.517
H14 -0.704 -4.630 -3.839 -0.008 0.003 -0.017
H15 0.409 -4.830 -2.378 -0.012 0.002 -0.006
H16 -2.358 -3.508 -2.437 0.015 0.002 0.007
H17 -0.307 -4.079 -0.199 0.000 0.000 0.001
H18 -2.058 -4.007 0.030 -0.006 -0.003 0.004
H19 0.587 -2.118 -1.715 0.001 -0.012 -0.007
H20 1.838 -0.167 -1.480 0.007 -0.005 -0.006
H21 2.733 1.570 -0.153 0.021 -0.010 -0.013
H22 2.442 3.521 1.313 -0.007 -0.006 -0.002
H23 1.063 4.974 2.599 -0.010 -0.010 -0.005
H24 -0.032 4.032 3.607 0.002 -0.001 0.001
H25 -0.667 4.959 2.256 0.006 -0.003 0.002
H26 -1.684 2.527 1.804 0.004 0.005 0.002
H27 -1.496 0.538 0.315 2.227 1.601 0.581